Reaction enthalpies from bond strengths (computed, isolated molecules, 298.15 K, bond dissociation enthalpies in kcal/mol, ±0.5 kcal/mol)

CC(C)CCC(C)Br + hydrogen, [H][H] → CCC(C)C + bromoethane, CCBr; broken C-C in CC(C)CCC(C)Br 89.2, H-H in hydrogen, [H][H] 104.1; formed C-H in CCC(C)C 101.2, C-H in bromoethane, CCBr 98.6; ΔH 193.3 - 199.8 = -6.5 kcal/mol